Electron affinities of radicals (calculated, gas phase, 298.15 K, machine-learned potential, ±0.6 kcal/mol)

{"radical": "CSc1cc(Cc2ccccc2)oc1C[NH]", "anion": "CSc1cc(Cc2ccccc2)oc1C[NH-]", "electron_affinity_kcal_per_mol": 29.5}